Vibrations (calculated, gas phase, harmonic)

**NC(=O)[C@@H]1CCC[C@H](NCc2cc[nH]c2)C1, C12H19N3O**

Vibrational wavenumbers, cm⁻¹: 17, 19, 37, 46, 105, 117, 139, 190, 200, 224, 251, 311, 314, 334, 354, 431, 445, 459, 484, 525, 535, 589, 628, 637, 639, 683, 712, 758, 774, 794, 817, 855, 868, 889, 902, 905, 938, 956, 966, 977, 1011, 1059, 1060, 1081, 1085, 1089, 1094, 1119, 1156, 1158, 1162, 1169, 1221, 1246, 1257, 1274, 1294, 1299, 1301, 1312, 1336, 1353, 1373, 1380, 1385, 1388, 1403, 1431, 1434, 1476, 1485, 1491, 1496, 1502, 1509, 1512, 1530, 1620, 1626, 1763, 2972, 3005, 3011, 3017, 3020, 3030, 3040, 3057, 3074, 3076, 3084, 3091, 3252, 3258, 3272, 3507, 3606, 3698, 3749
Zero-point energy: 8.343 eV
Entropy at 298.15 K (vibrations below 60 cm^-1 counted as 60): 524.2 J/(mol K)
Rotational constants (GHz): 0.991, 0.247, 0.233

**O=C(O[C@H]1CC[C@H](Nc2cncnn2)CC1)c1ccccc1, C16H18N4O2**

Vibrational wavenumbers, cm⁻¹: 21, 26, 34, 48, 63, 72, 90, 128, 163, 177, 191, 223, 240, 298, 313, 332, 367, 396, 400, 411, 424, 445, 447, 466, 490, 534, 558, 624, 627, 642, 684, 690, 699, 722, 772, 804, 815, 820, 860, 868, 869, 905, 918, 922, 959, 963, 969, 996, 1002, 1015, 1018, 1035, 1044, 1047, 1054, 1078, 1087, 1098, 1129, 1131, 1144, 1166, 1175, 1188, 1190, 1194, 1222, 1248, 1274, 1288, 1310, 1315, 1335, 1339, 1341, 1349, 1355, 1359, 1389, 1402, 1404, 1416, 1425, 1444, 1485, 1488, 1495, 1501, 1512, 1526, 1530, 1578, 1630, 1633, 1652, 1771, 3006, 3016, 3038, 3040, 3065, 3066, 3089, 3099, 3102, 3110, 3145, 3184, 3196, 3205, 3214, 3219, 3222, 3611
Zero-point energy: 8.922 eV
Entropy at 298.15 K (vibrations below 60 cm^-1 counted as 60): 590.0 J/(mol K)
Rotational constants (GHz): 1.032, 0.086, 0.085

**C=C(CO/C=C/c1ccco1)c1cccs1, C13H12O2S**

Vibrational wavenumbers, cm⁻¹: 18, 31, 46, 48, 98, 122, 126, 178, 187, 261, 286, 319, 359, 421, 436, 445, 532, 537, 583, 603, 634, 682, 708, 727, 732, 737, 761, 792, 821, 828, 838, 870, 872, 899, 913, 916, 949, 955, 958, 1021, 1030, 1057, 1061, 1090, 1102, 1109, 1184, 1206, 1259, 1264, 1283, 1295, 1312, 1314, 1361, 1378, 1424, 1431, 1448, 1482, 1511, 1540, 1563, 1611, 1682, 1710, 2998, 3037, 3161, 3212, 3216, 3220, 3227, 3255, 3257, 3265, 3269, 3294
Zero-point energy: 5.912 eV
Entropy at 298.15 K (vibrations below 60 cm^-1 counted as 60): 513.9 J/(mol K)
Rotational constants (GHz): 1.517, 0.154, 0.140